# Geometry (computed, gas phase, Å, at the energy minimum)

## CC(C)C/C=C/c1cccc(N)c1, C12H17N

30
CC(C)C/C=C/c1cccc(N)c1
C -1.651 -1.559 2.863
H 0.905 2.134 -1.616
H 0.164 -1.272 1.775
C 0.791 0.692 -0.054
H -3.047 1.385 0.771
C -0.521 0.842 0.159
H 1.359 -0.006 0.553
H 2.815 -0.233 -1.611
H -3.592 -1.611 3.788
C -1.338 0.145 1.161
H -0.366 -3.085 3.230
C -0.851 -0.922 1.920
C -2.656 0.564 1.356
C 2.197 0.495 -2.147
H -1.826 -3.226 4.004
C -3.458 -0.068 2.299
H 2.513 2.038 -3.625
H 2.357 2.006 -0.632
H 0.501 0.441 -3.481
C 1.136 -0.261 -2.935
H -4.477 0.261 2.447
H 3.574 0.643 -3.817
C 1.561 1.424 -1.106
H 3.880 1.814 -2.531
N -1.131 -2.588 3.654
H -1.059 1.558 -0.455
C 3.097 1.292 -3.082
C -2.966 -1.122 3.053
H 1.595 -0.931 -3.662
H 0.495 -0.850 -2.281

Rotational constants (GHz): 1.883, 0.299, 0.277

## CC(C)C/C=C\c1cccc(N)c1, C12H17N

30
CC(C)C/C=C\c1cccc(N)c1
H -1.189 -0.182 -0.634
H -1.077 -2.276 2.857
C 0.010 0.512 -2.991
C 0.360 1.596 0.706
C 0.558 0.343 1.456
H -0.500 2.811 -0.733
H 0.234 -0.519 -2.708
H 3.507 -2.157 3.645
H 0.057 0.581 -4.078
C -1.425 0.836 -0.950
H 2.683 0.627 1.542
C -0.497 1.814 -0.300
H 1.228 -2.918 3.450
H 1.011 2.414 0.996
C 1.856 -0.014 1.826
C -0.505 -0.479 1.839
N 3.426 -1.559 2.839
C -0.253 -1.644 2.555
H 0.790 1.147 -2.574
C -1.369 0.907 -2.479
C -2.443 0.013 -3.085
H -3.439 0.309 -2.755
H -2.284 -1.024 -2.784
H 4.070 -0.788 2.893
C 1.042 -2.005 2.899
C 2.112 -1.183 2.540
H -1.569 1.941 -2.777
H -2.453 1.038 -0.629
H -2.420 0.052 -4.174
H -1.520 -0.194 1.608

Rotational constants (GHz): 1.566, 0.355, 0.342

## CC(C)C/C=C/c1cccc(S(C)(=O)=O)c1, C13H18O2S

34
CC(C)C/C=C/c1cccc(S(C)(=O)=O)c1
C -0.261 -1.357 0.198
H 2.173 -1.934 1.312
H -0.727 -2.882 1.608
C -0.346 2.029 1.742
O 0.295 2.397 -3.352
C -0.206 2.916 -0.855
H -1.889 4.110 -3.934
S -0.159 3.479 -2.528
H 1.640 -3.139 2.484
H 0.065 -5.448 -0.041
C -0.485 -0.338 1.036
H 0.034 -1.153 -0.827
H -1.085 -3.293 -0.065
C 0.979 -3.545 0.471
H -0.023 4.897 -0.053
C -0.220 3.390 1.485
H 0.350 -5.217 1.685
H -0.743 -0.564 2.066
C -0.325 1.556 -0.610
C -0.387 1.089 0.707
H 2.951 -3.518 1.367
H -0.401 1.681 2.765
O 0.506 4.748 -2.553
H -0.361 0.875 -1.449
C -0.356 -2.797 0.583
C -0.144 3.848 0.177
H 1.364 -3.396 -0.543
C -1.864 3.758 -2.905
C 1.998 -2.999 1.462
H -2.255 4.515 -2.232
C 0.761 -5.036 0.690
H -0.173 4.091 2.306
H 1.699 -5.585 0.612
H -2.406 2.822 -2.807

Rotational constants (GHz): 0.915, 0.191, 0.171

## CC(C)C/C=C\c1cccc(S(C)(=O)=O)c1, C13H18O2S

34
CC(C)C/C=C\c1cccc(S(C)(=O)=O)c1
C -0.368 1.323 -2.301
C 0.230 2.559 -2.089
C 4.443 1.435 -0.327
H 4.489 2.220 -1.077
H -4.203 -0.792 1.346
H -1.172 1.234 -3.020
C -0.661 -1.094 -1.818
H -1.618 -2.859 3.088
H -0.505 -0.889 0.891
H 5.294 1.499 0.348
S 3.008 1.682 0.675
H -2.840 -2.832 0.937
H 4.390 0.452 -0.785
C 1.678 1.553 -0.478
H -2.755 0.206 1.203
H 1.722 3.642 -0.959
C -3.220 -0.727 0.879
O 3.046 3.029 1.164
C -2.351 -1.913 1.276
H -0.344 -2.633 0.998
H -0.113 3.425 -2.637
C 1.084 0.313 -0.680
H -1.665 -1.097 3.155
H 1.447 -0.544 -0.131
H -3.160 -2.022 3.284
C 0.029 0.187 -1.586
C -1.067 -1.963 -0.883
H -0.891 -1.317 -2.854
C -0.975 -1.831 0.604
C 1.258 2.688 -1.163
H -3.358 -0.674 -0.201
O 2.917 0.577 1.584
C -2.190 -1.981 2.789
H -1.580 -2.853 -1.234

Rotational constants (GHz): 0.699, 0.273, 0.230